# Electron affinities of radicals, computed (isolated molecules, 298.15 K, ±3 kJ/mol)

| radical | anion | electron affinity (kJ/mol) |
| --- | --- | --- |
| CCOc1ncnc(C[N]c2csnn2)n1 | CCOc1ncnc(C[N-]c2csnn2)n1 | 216 |
| CCOc1ncnc2c1CC(F)(C(=O)Nc1nsc([NH])c1Cl)CO2 | CCOc1ncnc2c1CC(F)(C(=O)Nc1nsc([NH-])c1Cl)CO2 | 274 |
| CCOc1ncnc2c1CC(F)(C(=O)[N]c1nsc(N)c1Cl)CO2 | CCOc1ncnc2c1CC(F)(C(=O)[N-]c1nsc(N)c1Cl)CO2 | 329 |